Acidities (calculated, gas phase, 298.15 K, machine-learned potential, ±2 kJ/mol):

**C#Cc1cc2ccccc2[nH]1**

| ion formed | atom | deprotonation enthalpy (kJ/mol) |
| --- | --- | --- |
| C#Cc1cc2ccccc2[n-]1 | N | 1438.4 |
| [C-]#Cc1cc2ccccc2[nH]1 | C | 1524.4 |

**C=CCOC=CCC(=O)O**

| ion formed | atom | deprotonation enthalpy (kJ/mol) |
| --- | --- | --- |
| C=CCOC=CCC(=O)[O-] | O | 1434.7 |
| C=CCOC=C[CH-]C(=O)O | C | 1493.6 |